# Enthalpies of isomers (calculated, gas phase, 298.15 K, ±0.01 eV)

## C13H20N2O3S

| isomer | enthalpy above the lowest of these (eV) |
| --- | --- |
| CCO[C@@H]1CCCC[C@@H]1C(=O)Nc1ncsc1OC | 0.130 |
| CCO[C@@H]1CCCC[C@H]1C(=O)Nc1ncsc1OC | 0.000 |

## C11H8O

| isomer | enthalpy above the lowest of these (eV) |
| --- | --- |
| C#Cc1cccc(/C=C/C=O)c1 | 0.000 |
| C#Cc1cccc(/C=C\C=O)c1 | 0.170 |

## C7H10

| isomer | enthalpy above the lowest of these (eV) |
| --- | --- |
| C#C/C=C/C(C)C | 0.014 |
| C#C/C=C\C(C)C | 0.000 |